Conformers, calculated (gas phase, atoms numbered as in the SMILES, hydrogens last, from a machine-learned potential, ±0.004 eV)

NCc1cccc(C2CC2)c1CN

conformer: shape | ΔE (eV)
1: H14-N1-C2-C3 179°; N1-C2-C3-C4 -108°; C6-C7-C8-C9 -100°; C7-C11-C12-N13 89°; C11-C12-N13-H28 -56° | 0.000
2: H14-N1-C2-C3 55°; N1-C2-C3-C4 100°; C6-C7-C8-C9 -32°; C7-C11-C12-N13 -98°; C11-C12-N13-H28 179°; hydrogen bond N1-H···N13 2.24 Å | 0.004
3: H14-N1-C2-C3 -179°; N1-C2-C3-C4 94°; C6-C7-C8-C9 -104°; C7-C11-C12-N13 -101°; C11-C12-N13-H28 61°; hydrogen bond N1-H···N13 2.26 Å | 0.047
4: H14-N1-C2-C3 175°; N1-C2-C3-C4 -105°; C6-C7-C8-C9 -96°; C7-C11-C12-N13 -86°; C11-C12-N13-H28 -57° | 0.066
5: H14-N1-C2-C3 59°; N1-C2-C3-C4 93°; C6-C7-C8-C9 26°; C7-C11-C12-N13 88°; C11-C12-N13-H28 -59° | 0.084

NNc1csc(/N=C/[C@]2(OC(F)(F)F)CCSN2)n1

1: H20-N1-N2-C3 -84°; N1-N2-C3-C4 21°; S5-C6-N7-C8 -166°; N7-C8-C9-O10 -146°; C8-C9-O10-C11 77°; hydrogen bond N18-H···N7 2.14 Å | 0.000
2: H20-N1-N2-C3 -34°; N1-N2-C3-C4 -22°; S5-C6-N7-C8 -162°; N7-C8-C9-O10 -153°; C8-C9-O10-C11 75° | 0.021
3: H20-N1-N2-C3 -34°; N1-N2-C3-C4 -21°; S5-C6-N7-C8 -163°; N7-C8-C9-O10 -137°; C8-C9-O10-C11 51°; hydrogen bond N18-H···N7 2.12 Å | 0.062
4: H20-N1-N2-C3 -30°; N1-N2-C3-C4 156°; S5-C6-N7-C8 -178°; N7-C8-C9-O10 -156°; C8-C9-O10-C11 74° | 0.067
5: H20-N1-N2-C3 -93°; N1-N2-C3-C4 -20°; S5-C6-N7-C8 -177°; N7-C8-C9-O10 179°; C8-C9-O10-C11 -81° | 0.133

CC(=N)OCP(C)C

1: C1-C2-O4-C5 -180°; C2-O4-C5-P6 179°; O4-C5-P6-C7 50° | 0.000
2: C1-C2-O4-C5 -180°; C2-O4-C5-P6 -176°; O4-C5-P6-C7 -73° | 0.048
3: C1-C2-O4-C5 -180°; C2-O4-C5-P6 -180°; O4-C5-P6-C7 51° | 0.082
4: C1-C2-O4-C5 179°; C2-O4-C5-P6 179°; O4-C5-P6-C7 72° | 0.135
5: C1-C2-O4-C5 -177°; C2-O4-C5-P6 -99°; O4-C5-P6-C7 51° | 0.143

N#Cc1ccc([C@H](O)[C@H](O)CC(F)F)cc1

1: C5-C6-C7-O8 15°; C6-C7-O8-H20 -174°; C6-C7-C9-O10 -177°; C7-C9-O10-H22 -167°; C7-C9-C11-C12 -169° | 0.000
2: C5-C6-C7-O8 -141°; C6-C7-O8-H20 52°; C6-C7-C9-O10 67°; C7-C9-O10-H22 56°; C7-C9-C11-C12 -173° | 0.016
3: C5-C6-C7-O8 33°; C6-C7-O8-H20 163°; C6-C7-C9-O10 64°; C7-C9-O10-H22 49°; C7-C9-C11-C12 -175° | 0.080
4: C5-C6-C7-O8 37°; C6-C7-O8-H20 70°; C6-C7-C9-O10 -57°; C7-C9-O10-H22 62°; C7-C9-C11-C12 74° | 0.087
5: C5-C6-C7-O8 19°; C6-C7-O8-H20 81°; C6-C7-C9-O10 -170°; C7-C9-O10-H22 -74°; C7-C9-C11-C12 62° | 0.114